Conformers (computed, gas phase, atoms numbered as in the SMILES, hydrogens last, machine-learned potential, ±0.004 eV)

CCN1CCC[C@H]2N[C@H]3NCCC[C@@]3(NN)OC[C@@H]21:

conformer: shape, relative energy (eV)
1: C1-C2-N3-C4 -64°; C13-C14-N15-N16 58°; C14-N15-N16-H42 -164°; C2 on N3 axial; N8 on C7 equatorial; C18 on C19 equatorial; N8 on C9 axial; N15 on C14 axial; O17 on C14 equatorial, 0.000
2: C1-C2-N3-C4 74°; C13-C14-N15-N16 58°; C14-N15-N16-H42 -164°; C2 on N3 axial; N8 on C7 equatorial; C18 on C19 equatorial; N8 on C9 axial; N15 on C14 axial; O17 on C14 equatorial, 0.113
3: C1-C2-N3-C4 -72°; C13-C14-N15-N16 68°; C14-N15-N16-H42 -92°; C2 on N3 axial; N8 on C7 equatorial; C18 on C19 equatorial; N8 on C9 equatorial; N15 on C14 equatorial; O17 on C14 axial, 0.120
4: C1-C2-N3-C4 -65°; C13-C14-N15-N16 -70°; C14-N15-N16-H42 -151°; C2 on N3 axial; N8 on C7 equatorial; C18 on C19 equatorial; N8 on C9 axial; N15 on C14 axial; O17 on C14 equatorial, 0.153
5: C1-C2-N3-C4 -74°; C13-C14-N15-N16 -60°; C14-N15-N16-H42 88°; C2 on N3 axial; N8 on C7 equatorial; C18 on C19 equatorial; N8 on C9 equatorial; N15 on C14 equatorial; O17 on C14 axial, 0.194

CN(C)c1ccnc(CCl)n1:

1: C1-N2-C4-C5 169°; N7-C8-C9-Cl10 -94°, 0.000
2: C1-N2-C4-C5 -10°; N7-C8-C9-Cl10 -102°, 0.001

N#C[C@]1(Cc2nccnc2NN)CCCC[C@@H]1C(=O)O:

1: C2-C3-C4-C5 -176°; C3-C4-C5-N6 -79°; N9-C10-N11-N12 -13°; C10-N11-N12-H26 85°; C16-C17-C18-O19 -29°; C2 on C3 axial; C4 on C3 equatorial; C18 on C17 equatorial; hydrogen bond O20-H···N6 1.81 Å, 0.000
2: C2-C3-C4-C5 178°; C3-C4-C5-N6 -81°; N9-C10-N11-N12 13°; C10-N11-N12-H26 26°; C16-C17-C18-O19 -109°; C2 on C3 axial; C4 on C3 equatorial; C18 on C17 equatorial, 0.021
3: C2-C3-C4-C5 174°; C3-C4-C5-N6 9°; N9-C10-N11-N12 12°; C10-N11-N12-H26 27°; C16-C17-C18-O19 -116°; C2 on C3 axial; C4 on C3 equatorial; C18 on C17 equatorial, 0.057
4: C2-C3-C4-C5 -30°; C3-C4-C5-N6 -88°; N9-C10-N11-N12 -6°; C10-N11-N12-H26 76°; C16-C17-C18-O19 160°; C2 on C3 axial; C4 on C3 equatorial; C18 on C17 equatorial, 0.061

CCO[C@H]1NC[C@H]2CCC[C@H]21:

1: C1-C2-O3-C4 174°; C2-O3-C4-N5 70°, 0.000
2: C1-C2-O3-C4 177°; C2-O3-C4-N5 66°, 0.036
3: C1-C2-O3-C4 -179°; C2-O3-C4-N5 73°, 0.043
4: C1-C2-O3-C4 88°; C2-O3-C4-N5 80°, 0.061
5: C1-C2-O3-C4 -85°; C2-O3-C4-N5 149°, 0.077

CCO[C@H]1NC[C@H]2CCC[C@@H]21:

1: C1-C2-O3-C4 178°; C2-O3-C4-N5 66°, 0.000
2: C1-C2-O3-C4 163°; C2-O3-C4-N5 -62°, 0.046
3: C1-C2-O3-C4 174°; C2-O3-C4-N5 76°, 0.052
4: C1-C2-O3-C4 -70°; C2-O3-C4-N5 93°, 0.077

CP(C)[C@H]1CCC=C1c1ccncc1:

1: C1-P2-C4-C5 80°; C7-C8-C9-C10 33°, 0.000
2: C1-P2-C4-C5 -167°; C7-C8-C9-C10 32°, 0.013
3: C1-P2-C4-C5 58°; C7-C8-C9-C10 -165°, 0.014